**Reaction energies (calculated, isolated molecules, 298.15 K, machine-learned potential, ±2 kJ/mol)**

reaction: heat of reaction (kJ/mol); ΔG (kJ/mol)
OCCBC1CCC1 + [H][H] -> CCCCBCCO: -148; -119
OCCBC1CCC1 + ClCl -> OCCBC1(Cl)CCC1 + Cl: -145; -141
OCCBC1CCC1 -> O=CCBC1CCC1 + [H][H]: 60; 24
OCCBC1CCC1 -> C=CBC1CCC1 + O: 25; -19
OCCBCC1CCC1 + C -> CBCCO + CC1CCC1: 3; -8
OCCBCC1CCC1 + [H][H] -> CCCCCBCCO: -140; -112
OCCBCC1CCC1 + [H][H] -> CCC(C)CBCCO: -147; -116
OCCBCC1CCC1 + ClCl -> OCC(Cl)BCC1CCC1 + Cl: -129; -126
OCCBCCl -> C=CBCCl + O: 31; -15
OCCBCCl -> O=CCBCCl + [H][H]: 66; 29
OCCBCCl + ClCl -> OCCBC(Cl)Cl + Cl: -109; -107
OCCBCCl + ClCl -> OC(Cl)CBCCl + Cl: -146; -143
OCCCBC(F)F + C -> CBC(F)F + CCCO: 5; -5
OCCCBC(F)F -> O=CCCBC(F)F + [H][H]: 71; 35
OCCCBC(F)F + ClCl -> OCCCBC(F)(F)Cl + Cl: -146; -139
SBCC1CC1 + [H][H] -> CC(C)CBS: -161; -127
SBCC1CC1 + [H][H] -> CCCCBS: -153; -121
SBCC1CC1 + C -> CBS + CC1CC1: 0; -8
SBCC1CC1 + ClCl -> SBCC1CC1Cl + Cl: -124; -120
[SiH3]BCCCl + ClCl -> [SiH3]BCC(Cl)Cl + Cl: -112; -112
[SiH3]BCCCl + C -> CB[SiH3] + CCCl: 7; -5
[SiH3]BCCCl + ClCl -> [SiH3]BC(Cl)CCl + Cl: -127; -125